Distorted molecules: calculated positions (Å) and forces (eV/Å, ±0.009); atoms in the order of the SMILES, hydrogens last

**C=CC=C**

Energy above the relaxed shape: 0.364 eV

{"atoms": ["C", "C", "C", "C", "H", "H", "H", "H", "H", "H"],
 "positions": [[1.328, 0.123, -1.271], [0.473, 0.364, -0.339], [-0.472, -0.462, 0.3], [-1.328, -0.123, 1.27], [2.017, 0.836, -1.696], [1.352, -0.888, -1.657], [0.461, 1.483, 0.074], [-0.459, -1.48, -0.074], [-1.357, 0.886, 1.66], [-2.013, -0.842, 1.694]],
 "forces": [[1.605, -1.63, -2.164], [-0.98, 5.656, 2.993], [-0.698, -1.722, 0.096], [0.144, 0.186, -0.078], [-0.118, 0.082, 0.145], [0.25, -0.086, -0.282], [-0.006, -2.287, -0.82], [-0.238, -0.212, 0.15], [0.012, 0.018, -0.007], [0.03, -0.005, -0.034]]}

**C=C[C@H](C)S/C=C/C1CCC1**

Energy above the relaxed shape: 1.037 eV

{"atoms": ["C", "C", "C", "C", "S", "C", "C", "C", "C", "C", "C", "H", "H", "H", "H", "H", "H", "H", "H", "H", "H", "H", "H", "H", "H", "H", "H"],
 "positions": [[0.213, 3.454, -0.779], [-0.366, 2.693, -1.816], [0.405, 1.511, -2.469], [0.518, 1.771, -3.928], [-0.533, 0.065, -2.13], [-0.38, -0.049, -0.379], [-0.218, -1.24, 0.245], [-0.165, -1.345, 1.717], [-1.189, -2.311, 2.355], [-0.111, -2.667, 3.382], [0.977, -2.111, 2.406], [1.149, 3.274, -0.337], [-0.317, 4.213, -0.318], [-1.325, 2.986, -2.162], [1.361, 1.495, -1.974], [1.052, 2.656, -4.194], [-0.555, 1.841, -4.343], [0.982, 0.892, -4.38], [-0.496, 0.854, 0.092], [-0.078, -2.17, -0.272], [-0.325, -0.357, 2.256], [-1.334, -3.235, 1.669], [-2.114, -2.052, 2.691], [0.02, -3.762, 3.736], [-0.166, -2.047, 4.29], [1.796, -1.525, 2.8], [1.368, -2.866, 1.753]],
 "forces": [[-1.78, -2.699, -3.207], [3.468, 1.279, 2.707], [-0.968, 3.064, 1.583], [-2.039, -1.421, -1.368], [-0.518, -1.547, -0.118], [0.371, -2.956, -1.46], [0.231, 1.81, 0.137], [-1.2, 1.365, 0.874], [2.598, -3.247, -1.759], [1.094, -1.587, 1.222], [-0.86, 0.051, 0.384], [1.205, -0.597, 0.129], [-1.151, 1.442, 0.562], [-0.767, -0.105, -0.444], [0.472, -0.313, 0.053], [0.347, 0.558, 0.104], [1.623, -0.031, 0.375], [0.035, 0.192, -0.338], [-0.185, 1.903, 1.453], [-0.025, -0.196, -0.514], [0.393, -0.847, -0.932], [0.233, 1.453, 0.88], [-2.433, 1.235, 0.786], [-0.357, 1.726, -0.655], [-0.057, -0.116, -0.32], [0.103, 0.101, 0.151], [0.169, -0.518, -0.285]]}